**Bonds broken and formed, computed (gas phase, 298.15 K, bond dissociation enthalpies in kJ/mol, ±2 kJ/mol)**

CN(C)c1ccccc1S(C)(=O)=O + Cl -> CN(CCl)c1ccccc1S(C)(=O)=O + [H][H]
Broken: C-H in CN(C)c1ccccc1S(C)(=O)=O 384.3, Cl-H in Cl 431.1
Formed: C-Cl in CN(CCl)c1ccccc1S(C)(=O)=O 336.6, H-H in [H][H] 435.4
ΔH = 815.4 - 772.0 = 43.4 kJ/mol

CC1CCC(N)C(S)O1 + Br -> NBr + CC1CCCC(S)O1
Broken: N-C in CC1CCC(N)C(S)O1 361.9, Br-H in Br 364.7
Formed: N-Br in NBr 217.8, C-H in CC1CCCC(S)O1 413.4
ΔH = 726.6 - 631.2 = 95.4 kJ/mol

C=COCCN + O -> C=C(O)OCCN + [H][H]
Broken: C-H in C=COCCN 459.2, O-H in O 496.4
Formed: C-O in C=C(O)OCCN 472.7, H-H in [H][H] 435.4
ΔH = 955.6 - 908.1 = 47.5 kJ/mol